Computed electron affinities of radicals (isolated molecules, 298.15 K, from a machine-learned potential, ±0.02 eV)

| radical | anion | electron affinity (eV) |
| --- | --- | --- |
| [CH2]S(=O)(=O)c1cccnc1C#N | [CH2-]S(=O)(=O)c1cccnc1C#N | 2.908 |